Reaction enthalpies from bond strengths (calculated, isolated molecules, 298.15 K, bond dissociation enthalpies in kJ/mol, from a machine-learned potential, ±3 kJ/mol)

FC(F)(F)CC=CCCc1ccccc1 + hydrogen chloride, Cl -> FC(F)(F)CC=CCl + ethylbenzene, CCc1ccccc1: ΔH 36 kJ/mol
  broken: C-C in FC(F)(F)CC=CCCc1ccccc1 430, Cl-H in hydrogen chloride, Cl 431
  formed: C-Cl in FC(F)(F)CC=CCl 399, C-H in ethylbenzene, CCc1ccccc1 426

CC(=O)Oc1coc(C(C)=O)n1 + hydrogen peroxide, OO -> acetic acid, CC(=O)O + CC(=O)Oc1coc(O)n1: ΔH -325 kJ/mol
  broken: C-C in CC(=O)Oc1coc(C(C)=O)n1 434, O-O in hydrogen peroxide, OO 210
  formed: C-O in acetic acid, CC(=O)O 457, C-O in CC(=O)Oc1coc(O)n1 512